Calculated electron affinities of radicals (gas phase, 298.15 K, machine-learned potential, ±0.5 kcal/mol)

radical: anion, electron affinity (kcal/mol)
[CH2]C(=O)OC(C)CC(C)(C)C: [CH2-]C(=O)OC(C)CC(C)(C)C, 43.1
[CH2]S(=O)(=O)c1ccc(F)nc1: [CH2-]S(=O)(=O)c1ccc(F)nc1, 62.2
COC(=O)c1cc([S])cc(O)n1: COC(=O)c1cc([S-])cc(O)n1, 71.2
COC(=O)c1cc(S)cc([O])n1: COC(=O)c1cc(S)cc([O-])n1, 73.8